## Bond dissociation enthalpies, computed (isolated molecules, 298.15 K, ±1.8 kJ/mol)

### Nc1ccc(CN=C=S)cc1

bond: radicals formed; bond dissociation enthalpy (kJ/mol)
C-N: [CH2]c1ccc(N)cc1 + [N]=C=S; 254.5
C-H: Nc1ccc([CH]N=C=S)cc1 + hydrogen atom ([H]); 328.2
N-H: [NH]c1ccc(CN=C=S)cc1 + hydrogen atom ([H]); 383.9
C-C: Nc1cc[c]cc1 + [CH2]N=C=S; 394.7
C-N: amino radical ([NH2]) + S=C=NCc1cc[c]cc1; 439.0
C-H: Nc1c[c]c(CN=C=S)cc1 + hydrogen atom ([H]); 472.1
C-H: Nc1[c]cc(CN=C=S)cc1 + hydrogen atom ([H]); 474.8

### O=CCN=C=S

C-N: [CH2]C=O + [N]=C=S; 269.4
C-C: formyl radical ([CH]=O) + [CH2]N=C=S; 300.5
C-H: O=C[CH]N=C=S + hydrogen atom ([H]); 338.5
C-H: O=[C]CN=C=S + hydrogen atom ([H]); 372.8

### O=[N+]([O-])CN=C=S

C-N: O=[N+][O-] + [CH2]N=C=S; 198.2
C-N: [CH2][N+](=O)[O-] + [N]=C=S; 291.1
C-H: O=[N+]([O-])[CH]N=C=S + hydrogen atom ([H]); 358.1